# Bond dissociation enthalpies of C=CCC(N)CCO (computed, isolated molecules, 298.15 K, from a machine-learned potential, ±0.5 kcal/mol)

bond	radicals formed	bond dissociation enthalpy (kcal/mol)
C-H	[CH]=CCC(N)CCO + [H]	111.2
C-H	C=[C]CC(N)CCO + [H]	107.7
O-H	C=CCC(N)CC[O] + [H]	107.3
N-H	C=CCC([NH])CCO + [H]	101.3
C-H	C=CCC(N)[CH]CO + [H]	101.0
C-C	[CH]=C + [CH2]C(N)CCO	100.8
C-O	[CH2]CC(N)CC=C + [OH]	95.9
C-H	C=CCC(N)C[CH]O + [H]	92.9
C-H	C=CC[C](N)CCO + [H]	92.0
C-C	[CH2]C(N)CC=C + [CH2]O	89.8
C-N	C=CC[CH]CCO + [NH2]	89.0
C-H	C=C[CH]C(N)CCO + [H]	85.3
C-C	C=CC[CH]N + [CH2]CO	84.8
C-C	[CH2]C=C + N[CH]CCO	69.9